# Torsional energies (calculated, isolated molecules, the rest relaxed at each angle, atoms numbered as in the SMILES, hydrogens last, machine-learned potential, ±0.1 kcal/mol)

## CC[C@@H]1CCC=C1C1CCC1

C6-C7-C8-C9 angle (degrees)  energy (kcal/mol)
0                            0.1
60                           2.3
120                          1.4
180                          2.6
240                          0.7
300                          1.4

## C=C(C)c1ccc(OC)cc1

C6-C7-O8-C9 angle (degrees)  energy (kcal/mol)
0                            0.1
60                           2.7
120                          2.9
180                          0.0
240                          2.9
300                          2.7